Calculated geometry (isolated molecules, Å, at the energy minimum)

O=C(/C=C/c1ccco1)CBr, C8H7BrO2

Rotational constants (GHz): 1.745, 0.306, 0.270

18
C8H7BrO2
Br 1.6284 2.1332 -3.1926
C 0.7075 2.3409 -0.5190
H -0.4323 3.0840 -2.2022
C -0.7994 -3.1414 1.4981
H -1.6997 -3.5488 -0.5055
O -0.8494 -1.6921 -0.2031
H 0.2742 -1.7114 2.8665
C 0.2615 0.2560 0.6692
C -1.1904 -2.9361 0.2147
C -0.2217 -1.0815 0.8436
O 1.2023 2.9038 0.4372
H -0.9432 -4.0389 2.0718
C 0.5920 3.0686 -1.8403
H -0.2723 0.5486 -1.3585
H 0.7374 0.7118 1.5288
H 0.9980 4.0683 -1.7522
C 0.1752 0.9672 -0.4675
C -0.1681 -1.9321 1.9111

O=C(/C=C/c1ccco1)CCCO, C10H12O3

Rotational constants (GHz): 2.711, 0.277, 0.266

25
C10H12O3
H 0.8589 -1.0380 -4.3151
C 0.9767 0.0084 -4.0282
C -0.0247 0.5305 -0.9161
H 1.9393 0.8216 -2.5531
O 2.0530 0.0441 -3.1098
C -0.2469 -0.5349 5.0256
C 0.3690 0.3236 4.0681
H 1.2225 0.5732 -4.9327
H -1.1193 0.3432 -4.1746
C -1.0421 -1.3735 4.3144
C -0.6915 -0.1050 -2.1157
H -0.2631 1.6139 -3.3173
H -0.1176 -0.5322 6.0925
C -0.3748 -0.0539 0.3948
O -0.9682 -1.1032 2.9878
H 1.0663 1.1221 4.2500
C 0.1646 0.4339 1.5242
C -0.0997 -0.0599 2.8439
H -1.7688 -0.0481 -1.9336
H -1.6942 -2.1803 4.5927
O 0.7412 1.4750 -1.0162
H -1.0659 -0.8859 0.4212
H 0.8564 1.2637 1.4481
C -0.3273 0.5324 -3.4484
H -0.4440 -1.1708 -2.1025

O=C(/C=C\c1ccco1)CCCO, C10H12O3

Rotational constants (GHz): 1.099, 0.690, 0.467

25
C10H12O3
H 0.9435 -3.0946 1.3081
C 2.6585 1.2241 1.3638
H -2.4290 1.9560 -1.0289
O -0.2888 -2.5013 -1.0531
H -1.9144 -1.4926 1.2177
H 2.5149 -1.4824 2.0635
C 0.8500 -2.0757 0.9542
C -2.3828 -0.6837 -0.7356
H -3.3038 -0.2580 -0.3287
C -1.4117 -0.9686 0.3983
C 2.3398 2.3529 0.5498
C 1.7549 -1.1710 1.3589
H 3.3633 1.1743 2.1750
H 2.7535 3.3433 0.6094
O -1.5802 1.5720 -1.2556
O 1.1072 0.6192 -0.1205
H -0.8499 -0.0927 -2.1248
C -1.8159 0.2655 -1.7764
H -1.0124 -0.0493 0.8246
H -2.4858 0.3179 -2.6380
C 1.8773 0.1965 0.9214
C -0.2675 -1.8676 -0.0185
C 1.3952 1.9298 -0.3273
H -2.6477 -1.6191 -1.2294
H 0.8318 2.4052 -1.1079

O=C(/C=C\c1ccco1)COc1ccccc1, C14H12O3

Rotational constants (GHz): 0.920, 0.234, 0.214

29
C14H12O3
H 2.4272 1.3406 1.1527
C -0.3973 3.5363 -0.5417
C 0.3165 2.5113 0.0793
H 0.6362 0.3703 -1.8486
H -2.1627 4.7360 -0.5088
H -1.8126 1.8258 2.6096
H -3.0870 3.6458 1.5206
H 0.1100 -5.5965 0.9988
O 1.9941 -1.0952 0.7594
C -0.1914 1.8919 1.2172
C -0.0868 -4.8089 0.2940
O 1.5048 2.1825 -0.5124
C 2.2539 1.1513 0.0925
H 0.3391 1.0919 1.7111
C 0.5209 -3.5249 0.2432
H 0.0225 3.9995 -1.4231
C -1.4202 2.3115 1.7275
C -2.1360 3.3298 1.1176
O -0.9631 -3.6934 -1.4255
H 3.2166 1.1518 -0.4183
H -0.5644 -1.5427 -2.3560
H -1.6530 -5.6043 -1.0887
C 0.7639 -0.4725 -1.1844
C -1.6158 3.9405 -0.0225
H 1.2762 -3.1197 0.8869
C 1.6591 -0.2479 -0.0506
C -0.0407 -2.8666 -0.8211
C -0.9728 -4.8512 -0.7355
C 0.0626 -1.5931 -1.4733

O=C(/C=C/c1cccs1)CC1CC1, C11H12OS

Rotational constants (GHz): 2.511, 0.239, 0.223

25
C11H12OS
S -1.6356 -1.2141 -3.0915
C -2.8466 -3.4502 -2.8090
C -2.3977 -3.0788 -1.5172
C 1.5414 2.1478 2.1036
C -2.5025 -2.5297 -3.7589
H -2.5604 -3.6612 -0.6227
C 2.6602 3.1453 2.0226
C -0.4679 -0.0846 -0.3225
H 0.9294 2.1709 2.9932
H 3.4037 1.1166 1.4946
H 3.2739 1.4147 3.2844
H -2.7104 -2.5565 -4.8151
H -1.2475 -1.7776 0.5959
C 2.9573 1.6936 2.2916
H 2.7797 3.8446 2.8354
H -3.3953 -4.3528 -3.0267
H 0.0690 2.5135 0.5722
H 1.5132 1.7174 0.0037
C -1.7191 -1.8829 -1.5033
C 0.0983 0.4351 0.9450
H 2.9113 3.5368 1.0473
H -0.3166 0.4983 -1.2241
C -1.1358 -1.2491 -0.3450
C 0.8186 1.7632 0.8482
O -0.0206 -0.1601 1.9981

O=C(/C=C\c1cccs1)CC1CC1, C11H12OS

Rotational constants (GHz): 2.318, 0.270, 0.248

25
C11H12OS
H -3.6259 2.8012 0.8119
H -0.9210 0.1897 -2.3052
H 4.0907 -2.6146 0.9146
H 0.9307 -0.8070 -3.1374
C 4.2091 -2.5850 -1.2415
H -1.1761 3.0365 1.2990
C 0.8755 -0.7995 -2.0530
C 2.3879 -1.6777 -0.1249
C -0.6628 0.0106 -0.1688
C -3.2308 2.2689 1.6650
C -1.9713 0.7659 -0.0203
C 2.0201 -1.4288 -1.4318
C -1.7605 2.4115 1.9587
H 1.7687 -1.3902 0.7063
C 3.6349 -2.3358 -0.0228
H -2.7563 0.1395 -0.4588
O -0.0527 -0.3878 0.8064
H -1.9276 1.6638 -0.6440
H -3.9082 2.1872 2.5007
C -0.2358 -0.2025 -1.5633
H -1.4468 2.4237 2.9905
H -2.3333 0.2932 2.0832
C -2.2928 1.1272 1.3981
S 3.2348 -2.0211 -2.5173
H 5.1493 -3.0687 -1.4453